## Effects of one substituent, computed (isolated molecules, 298.15 K, from a machine-learned potential, ±2 kJ/mol)

### Bond dissociation enthalpy

substituent,molecule,product,bond dissociation enthalpy (kJ/mol)
hydroxy,O=C(NCCc1ccccc1)c1cccc(O)c1,O=C(NCCc1ccccc1)c1[c]ccc(O)c1 + [H],469
fluoro,O=C(NCCc1ccccc1)c1cccc(F)c1,O=C(NCCc1ccccc1)c1[c]ccc(F)c1 + [H],469
bromo,O=C(NCCc1ccccc1)c1cccc(Br)c1,O=C(NCCc1ccccc1)c1[c]ccc(Br)c1 + [H],469
H,O=C(NCCc1ccccc1)c1ccccc1,O=C(NCCc1ccccc1)c1[c]cccc1 + [H],464
chloro,O=C(NCCc1ccccc1)c1cccc(Cl)c1,O=C(NCCc1ccccc1)c1[c]ccc(Cl)c1 + [H],468
methyl,Cc1cccc(C(=O)NCCc2ccccc2)c1,Cc1cc[c]c(C(=O)NCCc2ccccc2)c1 + [H],465
amino,Nc1cccc(C(=O)NCCc2ccccc2)c1,Nc1cc[c]c(C(=O)NCCc2ccccc2)c1 + [H],469
mercapto,O=C(NCCc1ccccc1)c1cccc(S)c1,O=C(NCCc1ccccc1)c1[c]ccc(S)c1 + [H],467

substituent,molecule,product,bond dissociation enthalpy (kJ/mol)
cyano,CN(C)C(=O)CC#N,[CH3] + C[N]C(=O)CC#N,375
4-(trifluoromethyl)phenyl,CN(C)C(=O)Cc1ccc(C(F)(F)F)cc1,[CH3] + C[N]C(=O)Cc1ccc(C(F)(F)F)cc1,374
cyclopropyl,CN(C)C(=O)CC1CC1,[CH3] + C[N]C(=O)CC1CC1,367
isopropenyl,C=C(C)CC(=O)N(C)C,C=C(C)CC(=O)[N]C + [CH3],370
4-nitrophenyl,CN(C)C(=O)Cc1ccc([N+](=O)[O-])cc1,[CH3] + C[N]C(=O)Cc1ccc([N+](=O)[O-])cc1,371
trifluoromethoxy,CN(C)C(=O)COC(F)(F)F,[CH3] + C[N]C(=O)COC(F)(F)F,374
methylthio,CSCC(=O)N(C)C,C[N]C(=O)CSC + [CH3],369
ethynyl,C#CCC(=O)N(C)C,C#CCC(=O)[N]C + [CH3],371

### Proton affinity

substituent,molecule,product,proton affinity (kJ/mol)
bromo,Oc1ccc2ccc(Br)nc2c1,Oc1ccc2ccc(Br)[nH+]c2c1,936
fluoro,Oc1ccc2ccc(F)nc2c1,Oc1ccc2ccc(F)[nH+]c2c1,918
dimethylamino,CN(C)c1ccc2ccc(O)cc2n1,CN(C)c1ccc2ccc(O)cc2[nH+]1,1000
tert-butyl,CC(C)(C)c1ccc2ccc(O)cc2n1,CC(C)(C)c1ccc2ccc(O)cc2[nH+]1,987
cyclopropyl,Oc1ccc2ccc(C3CC3)nc2c1,Oc1ccc2ccc(C3CC3)[nH+]c2c1,975
acetyl,CC(=O)c1ccc2ccc(O)cc2n1,CC(=O)c1ccc2ccc(O)cc2[nH+]1,958
methoxycarbonyl,COC(=O)c1ccc2ccc(O)cc2n1,COC(=O)c1ccc2ccc(O)cc2[nH+]1,972
carbamoyl,NC(=O)c1ccc2ccc(O)cc2n1,NC(=O)c1ccc2ccc(O)cc2[nH+]1,949